Enthalpies of homolysis (calculated, isolated molecules, 298.15 K, ±2 kJ/mol)

**C=CCC=CC(C=O)c1ccc(C)cc1**

bond,radicals formed,enthalpy of homolysis (kJ/mol)
C-C,[CH]=C (vinyl radical) + [CH2]C=CC(C=O)c1ccc(C)cc1,358
C-C,[CH2]C=C (allyl radical) + [CH]=CC(C=O)c1ccc(C)cc1,363
C-C,[CH]=CCC=C + Cc1ccc([CH]C=O)cc1,343
C-C,C=CCC=C[CH]c1ccc(C)cc1 + [CH]=O (formyl radical),265
C-C,C=CCC=C[CH]C=O + Cc1cc[c]cc1,338
C-C,C=CCC=CC(C=O)c1cc[c]cc1 + [CH3] (methyl radical),432
C-H,[CH]=CCC=CC(C=O)c1ccc(C)cc1 + [H] (hydrogen atom),465
C-H,C=[C]CC=CC(C=O)c1ccc(C)cc1 + [H] (hydrogen atom),450
C-H,C=C[CH]C=CC(C=O)c1ccc(C)cc1 + [H] (hydrogen atom),316
C-H,C=CC[C]=CC(C=O)c1ccc(C)cc1 + [H] (hydrogen atom),456
C-H,C=CCC=[C]C(C=O)c1ccc(C)cc1 + [H] (hydrogen atom),454
C-H,C=CCC=C[C](C=O)c1ccc(C)cc1 + [H] (hydrogen atom),310
C-H,C=CCC=CC([C]=O)c1ccc(C)cc1 + [H] (hydrogen atom),373
C-H,C=CCC=CC(C=O)c1[c]cc(C)cc1 + [H] (hydrogen atom),471
C-H,C=CCC=CC(C=O)c1c[c]c(C)cc1 + [H] (hydrogen atom),471
C-H,[CH2]c1ccc(C(C=O)C=CCC=C)cc1 + [H] (hydrogen atom),374

**C=CCC=CCC=O**

bond,radicals formed,enthalpy of homolysis (kJ/mol)
C-C,[CH]=C (vinyl radical) + [CH2]C=CCC=O,359
C-C,[CH2]C=C (allyl radical) + [CH]=CCC=O,361
C-C,[CH]=CCC=C + [CH2]C=O,392
C-C,[CH2]C=CCC=C + [CH]=O (formyl radical),286
C-H,[CH]=CCC=CCC=O + [H] (hydrogen atom),465
C-H,C=[C]CC=CCC=O + [H] (hydrogen atom),453
C-H,C=C[CH]C=CCC=O + [H] (hydrogen atom),316
C-H,C=CC[C]=CCC=O + [H] (hydrogen atom),454
C-H,C=CCC=[C]CC=O + [H] (hydrogen atom),457
C-H,C=CCC=C[CH]C=O + [H] (hydrogen atom),329
C-H,C=CCC=CC[C]=O + [H] (hydrogen atom),372